# Computed reaction energies (isolated molecules, 298.15 K, ±0.7 kcal/mol)

{"reaction": "CS(=O)(=O)C1C(F)CCC1Cl + Cl = CS(=O)(=O)C1CCCC1F + ClCl", "type": "reverse of the chlorination of a saturated carbon", "heat_of_reaction_kcal_per_mol": 29.2}
{"reaction": "O=S(=O)(CCl)C1CCCC1F + Cl = CS(=O)(=O)C1CCCC1F + ClCl", "type": "reverse of the chlorination of a saturated carbon", "heat_of_reaction_kcal_per_mol": 22.6}
{"reaction": "CS(=O)(=O)C1C(Cl)CCC1P(=O)(O)O + Cl = CS(=O)(=O)C1CCCC1P(=O)(O)O + ClCl", "type": "reverse of the chlorination of a saturated carbon", "heat_of_reaction_kcal_per_mol": 26.9}
{"reaction": "CS(=O)(=O)C1CCC(Cl)C1P(=O)(O)O + Cl = CS(=O)(=O)C1CCCC1P(=O)(O)O + ClCl", "type": "reverse of the chlorination of a saturated carbon", "heat_of_reaction_kcal_per_mol": 29.2}
{"reaction": "CS(=O)(=O)C1C(S)CCC1Cl + Cl = CS(=O)(=O)C1CCCC1S + ClCl", "type": "reverse of the chlorination of a saturated carbon", "heat_of_reaction_kcal_per_mol": 29.1}
{"reaction": "CS(=O)(=O)C1CC(Cl)CC1S + Cl = CS(=O)(=O)C1CCCC1S + ClCl", "type": "reverse of the chlorination of a saturated carbon", "heat_of_reaction_kcal_per_mol": 29.9}
{"reaction": "CS(=O)(=O)C1CCCC1(Cl)S(C)(=O)=O + Cl = CS(=O)(=O)C1CCCC1S(C)(=O)=O + ClCl", "type": "reverse of the chlorination of a saturated carbon", "heat_of_reaction_kcal_per_mol": 22.0}
{"reaction": "CS(=O)(=O)C1CCC(Cl)C1S(C)(=O)=O + Cl = CS(=O)(=O)C1CCCC1S(C)(=O)=O + ClCl", "type": "reverse of the chlorination of a saturated carbon", "heat_of_reaction_kcal_per_mol": 28.0}
{"reaction": "CS(=O)(=O)C1CCCC1N + 2 O = CS(=O)(=O)C1CCCC1[N+](=O)[O-] + 3 [H][H]", "type": "reverse of the reduction of the nitro group with hydrogen", "heat_of_reaction_kcal_per_mol": 104.4}
{"reaction": "CS(=O)(=O)C1(Cl)CCCC1[N+](=O)[O-] + Cl = CS(=O)(=O)C1CCCC1[N+](=O)[O-] + ClCl", "type": "reverse of the chlorination of a saturated carbon", "heat_of_reaction_kcal_per_mol": 24.4}
{"reaction": "CS(=O)(=O)C1C(Cl)CCC1[N+](=O)[O-] + Cl = CS(=O)(=O)C1CCCC1[N+](=O)[O-] + ClCl", "type": "reverse of the chlorination of a saturated carbon", "heat_of_reaction_kcal_per_mol": 28.0}
{"reaction": "CS(=O)(=O)OC1CCCC1Cl + Cl = CS(=O)(=O)OC1CCCC1 + ClCl", "type": "reverse of the chlorination of a saturated carbon", "heat_of_reaction_kcal_per_mol": 30.5}
{"reaction": "CS(=O)(=O)O + OC1CCCC1 = CS(=O)(=O)OC1CCCC1 + O", "type": "reverse of the hydrolysis of the sulfonate or sulfate", "heat_of_reaction_kcal_per_mol": -5.3}
{"reaction": "NC1CCCC1 + CS(=O)(=O)O = CS(=O)(=O)OC1CCCC1 + N", "type": "reverse of the exchange of methylsulfonyloxy for amino", "heat_of_reaction_kcal_per_mol": -3.2}
{"reaction": "CS(=O)(=O)OC1(Cl)CCCC1 + Cl = CS(=O)(=O)OC1CCCC1 + ClCl", "type": "reverse of the chlorination of a saturated carbon", "heat_of_reaction_kcal_per_mol": 30.0}